## Computed heats of reaction (isolated molecules, 298.15 K, ±0.5 to 1 kcal/mol)

reaction	type	reaction enthalpy (kcal/mol)	ΔG (kcal/mol)
C=Cc1coc(SC)n1 + Cl (hydrogen chloride) → CSc1nc(C(C)Cl)co1	addition of hydrogen chloride to the C=C bond	-13.5	-2.8
C=Cc1coc(SC)n1 + BrBr (bromine) → CSc1nc(C(Br)CBr)co1	addition of bromine to the C=C bond	-25.7	-14.3
C=Cc1coc(SC)n1 + Cl (hydrogen chloride) → CSc1nc(CCCl)co1	addition of hydrogen chloride to the C=C bond	-12.3	-2.2
C=Cc1coc(SC)n1 + O (water) → CSc1nc(C(C)O)co1	addition of water to the C=C bond	-9.0	2.0
C=Cc1coc(SC)n1 + O[N+](=O)[O-] (nitric acid) → C=Cc1nc(SC)oc1[N+](=O)[O-] + O (water)	nitration of the aromatic ring with nitric acid	-24.1	-22.8
C=Cc1coc(SC)n1 + ClCl (chlorine) → C=Cc1coc(SCCl)n1 + Cl (hydrogen chloride)	chlorination of a saturated carbon	-24.8	-24.0
C=Cc1coc(SC)n1 + ClCl (chlorine) → C=Cc1nc(SC)oc1Cl + Cl (hydrogen chloride)	chlorination of the aromatic ring	-25.9	-25.5
C=Cc1coc(SC)n1 + [H][H] (hydrogen) → CCc1coc(SC)n1	hydrogenation of the C=C bond	-27.9	-19.7
C#Cc1c(OC(C)=O)cccc1C(N)=O + O[N+](=O)[O-] (nitric acid) → C#Cc1c(C(N)=O)ccc([N+](=O)[O-])c1OC(C)=O + O (water)	nitration of the aromatic ring with nitric acid	-24.6	-22.8
C#Cc1c(OC(C)=O)cccc1C(N)=O + [H][H] (hydrogen) → C=Cc1c(OC(C)=O)cccc1C(N)=O	hydrogenation of the C#C bond to C=C	-39.1	-30.1
C#Cc1c(OC(C)=O)cccc1C(N)=O + ClCl (chlorine) → C#Cc1c(OC(=O)CCl)cccc1C(N)=O + Cl (hydrogen chloride)	chlorination of a saturated carbon	-22.7	-21.6
C#Cc1c(OC(C)=O)cccc1C(N)=O + ClCl (chlorine) → C#Cc1c(OC(C)=O)cc(Cl)cc1C(N)=O + Cl (hydrogen chloride)	chlorination of the aromatic ring	-28.4	-27.8
C#Cc1c(OC(C)=O)cccc1C(N)=O + O[N+](=O)[O-] (nitric acid) → C#Cc1c(OC(C)=O)ccc([N+](=O)[O-])c1C(N)=O + O (water)	nitration of the aromatic ring with nitric acid	-23.7	-22.4
C#Cc1c(OC(C)=O)cccc1C(N)=O + C (methane) → C#Cc1c(OC=O)cccc1C(N)=O + CC (ethane)	exchange of groups with methane	10.7	10.5
C#Cc1c(OC(C)=O)cccc1C(N)=O + O (water) → C#Cc1c(OC(C)=O)cccc1C(=O)O + N (ammonia)	hydrolysis of the C(=O)-N bond	3.3	3.4
C#Cc1c(OC(C)=O)cccc1C(N)=O + ClCl (chlorine) → C#Cc1c(OC(C)=O)ccc(Cl)c1C(N)=O + Cl (hydrogen chloride)	chlorination of the aromatic ring	-24.9	-24.9
CC(=CN)C1CC1 + Cl (hydrogen chloride) → CC(Cl)(CN)C1CC1	addition of hydrogen chloride to the C=C bond	-12.5	-1.2
CC(=CN)C1CC1 + [H][H] (hydrogen) → CC(CN)C1CC1	hydrogenation of the C=C bond	-23.1	-14.3
CC(=CN)C1CC1 + Br (hydrogen bromide) → CC(Br)(CN)C1CC1	addition of hydrogen bromide to the C=C bond	-13.7	-2.5
CC(=CN)C1CC1 + Cl (hydrogen chloride) → CC(C(N)Cl)C1CC1	addition of hydrogen chloride to the C=C bond	-15.3	-4.3
CC(=CN)C1CC1 + ClCl (chlorine) → NC=C(CCl)C1CC1 + Cl (hydrogen chloride)	chlorination of a saturated carbon	-30.0	-29.6
CC(=CN)C1CC1 + Br (hydrogen bromide) → CC(C(N)Br)C1CC1	addition of hydrogen bromide to the C=C bond	-17.7	-6.6
CC(=CN)C1CC1 + C (methane) → CC (ethane) + NC=CC1CC1	exchange of groups with methane	4.6	3.6
CC(=CN)C1CC1 + C=CC=C (1,3-butadiene) → CC1(C2CC2)CC=CCC1N	Diels-Alder reaction with 1,3-butadiene	-35.2	-19.4
C=CC=CC(=O)C(C)=O + O (water) → C=CCC(O)C(=O)C(C)=O	addition of water to the C=C bond	-5.0	6.5
C=CC=CC(=O)C(C)=O + NO (hydroxylamine) → C=CC=CC(=NO)C(C)=O + O (water)	oxime formation	-13.2	-11.4
C=CC=CC(=O)C(C)=O + C#N (hydrogen cyanide) → C=CC=CC(=O)C(C)(O)C#N	addition of hydrogen cyanide to the carbonyl group	-12.2	-0.1
C=CC=CC(=O)C(C)=O + Br (hydrogen bromide) → C=CC(Br)CC(=O)C(C)=O	addition of hydrogen bromide to the C=C bond	-10.3	0.5
C=CC=CC(=O)C(C)=O + C=CC=C (1,3-butadiene) → C=CC1CC=CCC1C(=O)C(C)=O	Diels-Alder reaction with 1,3-butadiene	-34.1	-19.2
C=CC=CC(=O)C(C)=O + Cl (hydrogen chloride) → C=CCC(Cl)C(=O)C(C)=O	addition of hydrogen chloride to the C=C bond	-5.9	4.7
C=CC=CC(=O)C(C)=O + CO (methanol) → C=CC=CC(=O)C(C)(O)OC	addition of methanol to the carbonyl group	-12.4	1.3
C=CC=CC(=O)C(C)=O + NO (hydroxylamine) → C=CC=CC(=O)C(C)=NO + O (water)	oxime formation	-14.6	-12.9
NCC1CCCC(c2ccccc2)C1 + C (methane) → CC1CCCC(c2ccccc2)C1 + CN (methylamine)	exchange of groups with methane	4.2	2.3
NCC1CCCC(c2ccccc2)C1 + O[N+](=O)[O-] (nitric acid) → NCC1CCCC(c2ccc([N+](=O)[O-])cc2)C1 + O (water)	nitration of the aromatic ring with nitric acid	-31.4	-29.9
NCC1CCCC(c2ccccc2)C1 + ClCl (chlorine) → NCC1CCCC(c2ccc(Cl)cc2)C1 + Cl (hydrogen chloride)	chlorination of the aromatic ring	-29.6	-29.0
NCC1CCCC(c2ccccc2)C1 + O[N+](=O)[O-] (nitric acid) → NCC1CCCC(c2ccccc2[N+](=O)[O-])C1 + O (water)	nitration of the aromatic ring with nitric acid	-27.9	-26.3
NCC1CCCC(c2ccccc2)C1 + ClCl (chlorine) → NCC1CCCC(c2ccccc2Cl)C1 + Cl (hydrogen chloride)	chlorination of the aromatic ring	-29.2	-28.4
NCC1CCCC(c2ccccc2)C1 + ClCl (chlorine) → NCC1CCCC(c2ccccc2)C1Cl + Cl (hydrogen chloride)	chlorination of a saturated carbon	-31.8	-30.7
NCC1CCCC(c2ccccc2)C1 + ClCl (chlorine) → NCC1CCCC(Cl)(c2ccccc2)C1 + Cl (hydrogen chloride)	chlorination of a saturated carbon	-31.1	-29.9
CCOCC(C)C + C (methane) → CC (ethane) + CCCOCC	exchange of groups with methane	4.5	3.5
CCOCC(C)C + ClCl (chlorine) → CCOCC(C)CCl + Cl (hydrogen chloride)	chlorination of a saturated carbon	-29.4	-28.6
CCOCC(C)C + ClCl (chlorine) → CCOCC(C)(C)Cl + Cl (hydrogen chloride)	chlorination of a saturated carbon	-33.5	-32.6
COCOC(=O)c1cccc(NC(C)=O)c1 + O (water) → CC(=O)O (acetic acid) + COCOC(=O)c1cccc(N)c1	hydrolysis of the C(=O)-N bond	1.2	0.0
COCOC(=O)c1cccc(NC(C)=O)c1 + O[N+](=O)[O-] (nitric acid) → COCOC(=O)c1ccc([N+](=O)[O-])c(NC(C)=O)c1 + O (water)	nitration of the aromatic ring with nitric acid	-29.0	-27.1
COCOC(=O)c1cccc(NC(C)=O)c1 + ClCl (chlorine) → COC(Cl)OC(=O)c1cccc(NC(C)=O)c1 + Cl (hydrogen chloride)	chlorination of a saturated carbon	-31.3	-30.5
COCOC(=O)c1cccc(NC(C)=O)c1 + ClCl (chlorine) → COCOC(=O)c1ccc(Cl)c(NC(C)=O)c1 + Cl (hydrogen chloride)	chlorination of the aromatic ring	-29.5	-29.1
COCOC(=O)c1cccc(NC(C)=O)c1 + C (methane) → CC(=O)Nc1cccc(C)c1 + COCOC=O	exchange of groups with methane	10.8	7.2
COCOC(=O)c1cccc(NC(C)=O)c1 + O (water) → CC(=O)Nc1cccc(C(=O)O)c1 + COCO	hydrolysis of the C(=O)-O bond	1.1	-0.6
COCOC(=O)c1cccc(NC(C)=O)c1 + ClCl (chlorine) → COCOC(=O)c1cccc(NC(=O)CCl)c1 + Cl (hydrogen chloride)	chlorination of a saturated carbon	-26.4	-25.2
COCOC(=O)c1cccc(NC(C)=O)c1 + ClCl (chlorine) → COCOC(=O)c1cccc(NC(C)=O)c1Cl + Cl (hydrogen chloride)	chlorination of the aromatic ring	-24.6	-23.6
C=CCC(=O)C(O)C(=O)O + C (methane) → C=CC (propene) + CC(=O)C(O)C(=O)O	exchange of groups with methane	1.6	-1.0
C=CCC(=O)C(O)C(=O)O + [H][H] (hydrogen) → CCCC(=O)C(O)C(=O)O	hydrogenation of the C=C bond	-31.0	-22.2
C=CCC(=O)C(O)C(=O)O + O (water) → O=C(O)C(O)C(=O)CCCO	addition of water to the C=C bond	-11.3	0.9
C=CCC(=O)C(O)C(=O)O + CN (methylamine) → C=CCC(=O)C(O)C(=O)NC + O (water)	condensation of the acid with methylamine	-10.5	-10.2
C=CCC(=O)C(O)C(=O)O + Cl (hydrogen chloride) → O=C(O)C(O)C(=O)CCCCl	addition of hydrogen chloride to the C=C bond	-15.6	-4.8
C=CCC(=O)C(O)C(=O)O + NO (hydroxylamine) → C=CCC(=NO)C(O)C(=O)O + O (water)	oxime formation	-9.0	-7.4
C=CCC(=O)C(O)C(=O)O + ClCl (chlorine) → C=CCC(=O)C(O)(Cl)C(=O)O + Cl (hydrogen chloride)	chlorination of a saturated carbon	-27.9	-27.3
C=CCC(=O)C(O)C(=O)O + BrBr (bromine) → O=C(O)C(O)C(=O)CC(Br)CBr	addition of bromine to the C=C bond	-27.3	-15.5